**Conformers, computed (isolated molecules, atoms numbered as in the SMILES, hydrogens last, from a machine-learned potential, ±0.1 kcal/mol)**

**NC[C@@H](CF)Cc1ccccc1**

| conformer | shape | energy above the lowest (kcal/mol) |
| --- | --- | --- |
| 1 | H13-N1-C2-C3 -167°; N1-C2-C3-C4 65°; C2-C3-C4-F5 67°; C2-C3-C6-C7 176°; C3-C6-C7-C8 97° | 0.00 |
| 2 | H13-N1-C2-C3 -66°; N1-C2-C3-C4 176°; C2-C3-C4-F5 -177°; C2-C3-C6-C7 -62°; C3-C6-C7-C8 -90° | 0.32 |
| 3 | H13-N1-C2-C3 -74°; N1-C2-C3-C4 170°; C2-C3-C4-F5 62°; C2-C3-C6-C7 172°; C3-C6-C7-C8 101° | 0.40 |
| 4 | H13-N1-C2-C3 -167°; N1-C2-C3-C4 65°; C2-C3-C4-F5 67°; C2-C3-C6-C7 65°; C3-C6-C7-C8 70° | 0.57 |
| 5 | H13-N1-C2-C3 -161°; N1-C2-C3-C4 -54°; C2-C3-C4-F5 -51°; C2-C3-C6-C7 179°; C3-C6-C7-C8 105° | 0.79 |

**NCC(CN)C(=O)O**

| conformer | shape | energy above the lowest (kcal/mol) |
| --- | --- | --- |
| 1 | H9-N1-C2-C3 -165°; N1-C2-C3-C4 -170°; C2-C3-C4-N5 -61°; C3-C4-N5-H16 168°; C2-C3-C6-O7 138°; hydrogen bond O8-H···N1 1.77 Å | 0.00 |
| 2 | H9-N1-C2-C3 57°; N1-C2-C3-C4 169°; C2-C3-C4-N5 -169°; C3-C4-N5-H16 -167°; C2-C3-C6-O7 11°; hydrogen bond N1-H···O7 2.26 Å; hydrogen bond O8-H···N5 1.78 Å | 1.70 |
| 3 | H9-N1-C2-C3 -67°; N1-C2-C3-C4 78°; C2-C3-C4-N5 -58°; C3-C4-N5-H16 -71°; C2-C3-C6-O7 121°; hydrogen bond N1-H···N5 2.25 Å | 1.72 |
| 4 | H9-N1-C2-C3 -61°; N1-C2-C3-C4 -64°; C2-C3-C4-N5 -169°; C3-C4-N5-H16 -167°; C2-C3-C6-O7 14°; hydrogen bond O8-H···N5 1.79 Å | 1.72 |
| 5 | H9-N1-C2-C3 -75°; N1-C2-C3-C4 61°; C2-C3-C4-N5 61°; C3-C4-N5-H16 -59°; C2-C3-C6-O7 -144°; hydrogen bond O8-H···N1 1.79 Å | 3.64 |

**NCC(CN)C(F)(F)F**

| conformer | shape | energy above the lowest (kcal/mol) |
| --- | --- | --- |
| 1 | H10-N1-C2-C3 175°; N1-C2-C3-C4 -59°; C2-C3-C4-N5 81°; C3-C4-N5-H17 -70°; C2-C3-C6-F7 -177°; hydrogen bond N5-H···N1 2.28 Å | 0.00 |
| 2 | H10-N1-C2-C3 -67°; N1-C2-C3-C4 -51°; C2-C3-C4-N5 -45°; C3-C4-N5-H17 65°; C2-C3-C6-F7 -176° | 0.39 |
| 3 | H10-N1-C2-C3 171°; N1-C2-C3-C4 -152°; C2-C3-C4-N5 -49°; C3-C4-N5-H17 -72°; C2-C3-C6-F7 66° | 0.88 |
| 4 | H10-N1-C2-C3 68°; N1-C2-C3-C4 74°; C2-C3-C4-N5 -55°; C3-C4-N5-H17 -76°; C2-C3-C6-F7 -46° | 0.91 |
| 5 | H10-N1-C2-C3 -75°; N1-C2-C3-C4 -65°; C2-C3-C4-N5 78°; C3-C4-N5-H17 69°; C2-C3-C6-F7 63°; hydrogen bond N5-H···N1 2.29 Å | 0.92 |

**NCC(CN)CF**

| conformer | shape | energy above the lowest (kcal/mol) |
| --- | --- | --- |
| 1 | H8-N1-C2-C3 172°; N1-C2-C3-C4 -65°; C2-C3-C4-N5 77°; C3-C4-N5-H15 -62°; C2-C3-C6-F7 58°; hydrogen bond N5-H···N1 2.29 Å | 0.00 |
| 2 | H8-N1-C2-C3 -167°; N1-C2-C3-C4 -50°; C2-C3-C4-N5 -50°; C3-C4-N5-H15 -65°; C2-C3-C6-F7 178° | 0.22 |
| 3 | H8-N1-C2-C3 -75°; N1-C2-C3-C4 171°; C2-C3-C4-N5 -171°; C3-C4-N5-H15 -168°; C2-C3-C6-F7 -62° | 0.52 |
| 4 | H8-N1-C2-C3 -81°; N1-C2-C3-C4 -65°; C2-C3-C4-N5 -174°; C3-C4-N5-H15 -173°; C2-C3-C6-F7 53° | 0.55 |
| 5 | H8-N1-C2-C3 54°; N1-C2-C3-C4 50°; C2-C3-C4-N5 45°; C3-C4-N5-H15 -180°; C2-C3-C6-F7 -67° | 0.69 |

**NCC(CN)CN**

| conformer | shape | energy above the lowest (kcal/mol) |
| --- | --- | --- |
| 1 | H8-N1-C2-C3 72°; N1-C2-C3-C4 -53°; C2-C3-C4-N5 -50°; C3-C4-N5-H15 179°; C2-C3-C6-N7 -73°; hydrogen bond N7-H···N1 2.26 Å | 0.00 |
| 2 | H8-N1-C2-C3 179°; N1-C2-C3-C4 176°; C2-C3-C4-N5 179°; C3-C4-N5-H15 -166°; C2-C3-C6-N7 61° | 0.54 |
| 3 | H8-N1-C2-C3 -62°; N1-C2-C3-C4 -49°; C2-C3-C4-N5 -51°; C3-C4-N5-H15 -170°; C2-C3-C6-N7 59° | 0.71 |
| 4 | H8-N1-C2-C3 174°; N1-C2-C3-C4 171°; C2-C3-C4-N5 -161°; C3-C4-N5-H15 179°; C2-C3-C6-N7 173°; hydrogen bond N5-H···N7 2.23 Å | 0.79 |
| 5 | H8-N1-C2-C3 75°; N1-C2-C3-C4 177°; C2-C3-C4-N5 75°; C3-C4-N5-H15 78°; C2-C3-C6-N7 -172° | 1.10 |

**NCC(CN)Cc1ccc(C(F)(F)F)cc1**

| conformer | shape | energy above the lowest (kcal/mol) |
| --- | --- | --- |
| 1 | H17-N1-C2-C3 165°; N1-C2-C3-C4 55°; C2-C3-C4-N5 49°; C3-C4-N5-H24 -180°; C2-C3-C6-C7 -62° | 0.00 |
| 2 | H17-N1-C2-C3 66°; N1-C2-C3-C4 -177°; C2-C3-C4-N5 66°; C3-C4-N5-H24 -170°; C2-C3-C6-C7 62° | 1.03 |
| 3 | H17-N1-C2-C3 -57°; N1-C2-C3-C4 -60°; C2-C3-C4-N5 -64°; C3-C4-N5-H24 -172°; C2-C3-C6-C7 -176° | 1.07 |
| 4 | H17-N1-C2-C3 72°; N1-C2-C3-C4 -59°; C2-C3-C4-N5 -64°; C3-C4-N5-H24 -172°; C2-C3-C6-C7 -176° | 1.15 |
| 5 | H17-N1-C2-C3 -70°; N1-C2-C3-C4 -64°; C2-C3-C4-N5 173°; C3-C4-N5-H24 -160°; C2-C3-C6-C7 -63° | 1.52 |